Relaxed molecules, computed positions (Å). Atoms in the order of the SMILES, hydrogens last

C#C/C=C\[C@@H](O)S:

Bonds of each atom but hydrogen, with their lengths:
C1: C2 1.207, H8 1.063
C2: C1 1.207, C3 1.425
C3: C2 1.425, C4 1.339, H9 1.081
C4: C3 1.339, C5 1.489, H10 1.082
C5: C4 1.489, O6 1.408, S7 1.826, H11 1.092
O6: C5 1.408, H12 0.961
S7: C5 1.826, H13 1.339

C5 [C@@H]: H11, O6, S7 clockwise seen from C4
C3=C4 Z: C2 and C5 on the same side

atom x y z
C1 2.249 -1.877 0.088
C2 1.487 -1.206 -0.565
C3 0.593 -0.425 -1.353
C4 -0.319 0.410 -0.839
C5 -0.530 0.632 0.618
O6 -0.601 2.023 0.823
S7 -2.024 -0.230 1.216
H8 2.917 -2.469 0.665
H9 0.667 -0.533 -2.426
H10 -0.965 0.977 -1.496
H11 0.278 0.174 1.192
H12 -0.893 2.170 1.727
H13 -2.860 0.355 0.349

C[S@@](=O)[C@@H](CC(N)=O)C(=O)O:

Bonds of each atom but hydrogen, with their lengths:
C1: S2 1.786, H12 1.088, H13 1.087, H14 1.088
S2: C1 1.786, O3 1.503, C4 1.834
O3: S2 1.503
C4: S2 1.834, C5 1.524, C9 1.533, H15 1.095
C5: C4 1.524, C6 1.522, H16 1.087, H17 1.086
C6: C5 1.522, N7 1.348, O8 1.221
N7: C6 1.348, H18 1.004, H19 1.007
O8: C6 1.221
C9: C4 1.533, O10 1.206, O11 1.324
O10: C9 1.206
O11: C9 1.324, H20 0.986

C4 [C@@H]: H15, C5, C9 clockwise seen from S2

atom x y z
C1 -0.611 -2.392 -0.156
S2 0.730 -1.355 0.405
O3 1.989 -1.933 -0.177
C4 0.414 0.080 -0.692
C5 -0.953 0.730 -0.511
C6 -1.321 0.907 0.955
N7 -0.866 2.037 1.533
O8 -1.976 0.059 1.541
C9 1.566 1.077 -0.524
O10 1.371 2.259 -0.386
O11 2.788 0.570 -0.584
H12 -1.542 -1.976 0.224
H13 -0.426 -3.369 0.284
H14 -0.588 -2.457 -1.242
H15 0.511 -0.352 -1.693
H16 -0.937 1.688 -1.024
H17 -1.721 0.102 -0.954
H18 -0.988 2.139 2.524
H19 -0.184 2.599 1.050
H20 2.744 -0.415 -0.574

CS/C=C\C(=O)CB(O)O:

Bonds of each atom but hydrogen, with their lengths:
C1: S2 1.803, H11 1.087, H12 1.087, H13 1.086
S2: C1 1.803, C3 1.736
C3: S2 1.736, C4 1.347, H14 1.084
C4: C3 1.347, C5 1.470, H15 1.082
C5: C4 1.470, O6 1.228, C7 1.504
O6: C5 1.228
C7: C5 1.504, B8 1.587, H16 1.096, H17 1.095
B8: C7 1.587, O9 1.352, O10 1.364
O9: B8 1.352, H18 0.971
O10: B8 1.364, H19 0.960

C3=C4 Z: S2 and C5 on the same side

atom x y z
C1 -3.487 0.964 0.891
S2 -1.793 0.352 0.805
C3 -1.344 1.014 -0.736
C4 -0.184 0.912 -1.413
C5 1.048 0.199 -1.045
O6 1.997 0.263 -1.821
C7 1.122 -0.575 0.243
B8 2.463 -1.381 0.509
O9 3.521 -1.365 -0.332
O10 2.514 -2.118 1.656
H11 -4.082 0.559 0.076
H12 -3.892 0.614 1.837
H13 -3.505 2.050 0.876
H14 -2.136 1.595 -1.195
H15 -0.120 1.419 -2.367
H16 0.950 0.122 1.071
H17 0.269 -1.259 0.294
H18 3.305 -0.792 -1.086
H19 3.354 -2.576 1.736